## Heats of reaction (computed, isolated molecules, 298.15 K, machine-learned potential, ±3 kJ/mol)

reaction                                                                                                         reaction enthalpy (kJ/mol)
CC(F)c1ccc([N+](=O)[O-])c([N+](=O)[O-])c1 + water, O = CC(F)c1ccc([N+](=O)[O-])cc1 + nitric acid, O[N+](=O)[O-]  79.1
CCF + Cc1ccc([N+](=O)[O-])cc1 = CC(F)c1ccc([N+](=O)[O-])cc1 + methane, C                                         -18.6
CC(F)(Cl)c1ccc([N+](=O)[O-])cc1 + hydrogen chloride, Cl = CC(F)c1ccc([N+](=O)[O-])cc1 + chlorine, ClCl           127.7
CC(F)c1ccc(N)cc1 + 2 water, O = CC(F)c1ccc([N+](=O)[O-])cc1 + 3 hydrogen, [H][H]                                 457.9
COC(=O)c1ccc(Cl)c(NCN)c1 + hydrogen chloride, Cl = COC(=O)c1cccc(NCN)c1 + chlorine, ClCl                         123.1
NCNc1cccc(C(=O)OCCl)c1 + hydrogen chloride, Cl = COC(=O)c1cccc(NCN)c1 + chlorine, ClCl                           112.1
methyl formate, COC=O + Cc1cccc(NCN)c1 = COC(=O)c1cccc(NCN)c1 + methane, C                                       -42.8
COC(=O)c1ccc([N+](=O)[O-])c(NCN)c1 + water, O = COC(=O)c1cccc(NCN)c1 + nitric acid, O[N+](=O)[O-]                127.3